Geometry, calculated (gas phase, Å, at the energy minimum):

**O=C(Nc1ncn[nH]1)[C@H]1C[C@@H]2OCSC[C@@H]21, C9H12N4O2S**

28
O=C(Nc1ncn[nH]1)[C@H]1C[C@@H]2OCSC[C@@H]21
O 1.673 -1.102 0.267
C 0.465 -0.923 0.281
N -0.418 -1.958 0.150
C -0.051 -3.284 0.006
N -0.908 -4.276 -0.104
C -0.074 -5.348 -0.221
N 1.214 -5.073 -0.191
N 1.212 -3.723 -0.043
C -0.148 0.435 0.448
C 0.278 1.243 1.704
C 0.304 2.500 0.828
O -0.986 3.086 0.902
C -1.351 3.765 -0.271
S -1.742 2.638 -1.628
C -0.070 1.954 -1.746
C 0.487 1.567 -0.393
H -1.408 -1.784 0.166
H -0.432 -6.356 -0.331
H 2.045 -3.163 0.025
H -1.231 0.424 0.337
H -0.406 1.266 2.546
H 1.279 0.949 2.016
H 1.069 3.260 1.003
H -2.251 4.331 -0.054
H -0.556 4.446 -0.591
H 0.578 2.694 -2.218
H -0.124 1.088 -2.406
H 1.552 1.343 -0.481

Rotational constants (GHz): 1.288, 0.213, 0.200

**O=C(Nc1ncn[nH]1)[C@H]1CCCCC[C@@H]2CCCC[C@H]21, C15H24N4O**

44
O=C(Nc1ncn[nH]1)[C@H]1CCCCC[C@@H]2CCCC[C@H]21
O -1.864 1.848 1.399
C -1.382 1.431 0.360
N -2.128 1.353 -0.789
C -3.468 1.675 -0.876
N -4.182 1.554 -1.976
C -5.406 1.986 -1.559
N -5.481 2.356 -0.297
N -4.208 2.147 0.134
C 0.047 0.939 0.217
C 0.887 1.516 1.354
C 2.407 1.365 1.227
C 2.986 1.621 -0.172
C 3.282 0.373 -1.008
C 2.111 -0.514 -1.434
C 1.378 -1.227 -0.286
C 1.155 -2.708 -0.600
C 0.519 -3.448 0.570
C -0.786 -2.789 0.998
C -0.586 -1.304 1.282
C 0.022 -0.598 0.070
H -1.719 1.006 -1.639
H -6.262 2.027 -2.209
H -3.896 2.326 1.073
H 0.415 1.350 -0.727
H 0.548 1.103 2.304
H 0.656 2.581 1.402
H 2.730 0.385 1.577
H 2.846 2.080 1.925
H 2.332 2.299 -0.730
H 3.931 2.155 -0.063
H 3.986 -0.249 -0.446
H 3.811 0.691 -1.909
H 1.403 0.060 -2.040
H 2.516 -1.275 -2.105
H 2.012 -1.193 0.604
H 2.112 -3.168 -0.860
H 0.515 -2.790 -1.486
H 0.349 -4.494 0.310
H 1.217 -3.441 1.413
H -1.526 -2.900 0.200
H -1.193 -3.287 1.879
H 0.082 -1.183 2.141
H -1.536 -0.843 1.558
H -0.633 -0.814 -0.786

Rotational constants (GHz): 0.540, 0.200, 0.175

**O=C(Nc1ncn[nH]1)[C@H]1CCc2ccccc2C1, C13H14N4O**

32
O=C(Nc1ncn[nH]1)[C@H]1CCc2ccccc2C1
O -2.383 0.165 0.657
C -1.269 0.051 1.141
N -1.073 0.023 2.495
C -2.086 0.108 3.432
N -1.887 0.076 4.732
C -3.159 0.192 5.209
N -4.102 0.291 4.295
N -3.385 0.236 3.142
C -0.024 -0.109 0.302
C -0.011 -1.504 -0.330
C 1.303 -1.725 -1.064
C 1.673 -0.573 -1.967
C 2.646 -0.760 -2.953
C 3.034 0.277 -3.787
C 2.449 1.532 -3.640
C 1.485 1.727 -2.663
C 1.084 0.685 -1.822
C 0.004 0.943 -0.801
H -0.145 -0.061 2.872
H -3.389 0.203 6.259
H -3.793 0.283 2.223
H 0.862 -0.003 0.937
H -0.854 -1.569 -1.021
H -0.150 -2.274 0.431
H 2.103 -1.871 -0.332
H 1.252 -2.643 -1.650
H 3.098 -1.738 -3.064
H 3.785 0.110 -4.546
H 2.744 2.350 -4.282
H 1.027 2.701 -2.546
H -0.974 0.938 -1.286
H 0.137 1.938 -0.373

Rotational constants (GHz): 1.622, 0.163, 0.157

**O=C(Nc1ncn[nH]1)N(/C=N/O)[C@H]1CC[C@H](F)[C@@H](F)C1, C10H14F2N6O2**

34
O=C(Nc1ncn[nH]1)N(/C=N/O)[C@H]1CC[C@H](F)[C@@H](F)C1
O 0.785 1.739 0.798
C 1.094 0.944 -0.077
N 2.223 1.064 -0.822
C 3.124 2.097 -0.656
N 4.214 2.229 -1.384
C 4.761 3.363 -0.862
N 4.084 3.922 0.120
N 3.021 3.084 0.242
N 0.284 -0.159 -0.371
C 0.538 -1.133 -1.318
N 1.556 -1.152 -2.090
O 1.492 -2.280 -2.921
C -0.952 -0.302 0.415
C -2.203 -0.252 -0.454
C -3.441 -0.321 0.435
C -3.427 -1.568 1.296
F -4.533 -1.554 2.129
C -2.176 -1.634 2.138
F -2.159 -2.828 2.840
C -0.930 -1.560 1.277
H 2.431 0.373 -1.537
H 5.683 3.784 -1.221
H 2.282 3.214 0.911
H -0.203 -1.921 -1.380
H 2.294 -2.202 -3.443
H -0.955 0.568 1.068
H -2.213 -1.088 -1.159
H -2.208 0.666 -1.040
H -4.351 -0.315 -0.162
H -3.477 0.550 1.093
H -3.493 -2.473 0.687
H -2.199 -0.827 2.874
H -0.048 -1.567 1.917
H -0.896 -2.459 0.656

Rotational constants (GHz): 0.625, 0.152, 0.134

**O=C(Nc1ncn[nH]1)N(/C=N/O)[C@H]1CC[C@@H](F)[C@@H](F)C1, C10H14F2N6O2**

34
O=C(Nc1ncn[nH]1)N(/C=N/O)[C@H]1CC[C@@H](F)[C@@H](F)C1
O -0.520 0.813 -1.851
C -1.095 0.319 -0.892
N -2.446 0.195 -0.826
C -3.290 0.618 -1.834
N -4.601 0.513 -1.772
C -4.979 1.051 -2.966
N -3.997 1.470 -3.738
N -2.904 1.181 -2.985
N -0.384 -0.155 0.214
C -0.923 -0.729 1.351
N -2.171 -0.903 1.557
O -2.360 -1.513 2.806
C 1.079 -0.006 0.177
C 1.582 0.930 1.271
C 3.097 1.094 1.174
C 3.793 -0.253 1.221
F 3.511 -0.853 2.445
C 3.279 -1.150 0.117
F 3.924 -2.372 0.177
C 1.783 -1.361 0.219
H -2.874 -0.218 -0.001
H -6.007 1.134 -3.268
H -1.960 1.373 -3.274
H -0.200 -1.041 2.096
H -3.314 -1.597 2.855
H 1.277 0.455 -0.788
H 1.333 0.533 2.257
H 1.091 1.898 1.172
H 3.366 1.591 0.239
H 3.469 1.711 1.990
H 4.876 -0.160 1.155
H 3.538 -0.693 -0.842
H 1.445 -1.986 -0.607
H 1.581 -1.889 1.153

Rotational constants (GHz): 0.652, 0.158, 0.140

**O=C(Nc1ncn[nH]1)Nc1cccc2[nH]cnc12, C10H9N7O**

27
O=C(Nc1ncn[nH]1)Nc1cccc2[nH]cnc12
O -1.853 -0.671 -0.699
C -0.940 -0.995 0.041
N -0.958 -2.178 0.750
C -1.993 -3.086 0.689
N -2.009 -4.215 1.368
C -3.204 -4.750 0.985
N -3.903 -4.032 0.132
N -3.098 -2.949 -0.050
N 0.183 -0.254 0.259
C 0.498 0.985 -0.306
C -0.263 1.713 -1.207
C 0.204 2.954 -1.682
C 1.410 3.511 -1.294
C 2.160 2.760 -0.387
N 3.380 2.952 0.228
C 3.606 1.863 1.023
N 2.641 0.983 0.981
C 1.723 1.529 0.100
H -0.202 -2.443 1.356
H -3.561 -5.696 1.350
H -3.324 -2.178 -0.655
H 0.889 -0.596 0.894
H -1.209 1.328 -1.543
H -0.418 3.492 -2.384
H 1.743 4.465 -1.674
H 3.996 3.735 0.112
H 4.502 1.773 1.613

Rotational constants (GHz): 1.363, 0.181, 0.159